**Conformers, calculated (gas phase, atoms numbered as in the SMILES, hydrogens last, machine-learned potential, ±0.4 kJ/mol)**

**C#C[C@@H]1CS[C@H](OC(F)(F)F)[C@H]1S(=O)(=O)Nc1nnon1**

| conformer | shape | ΔE (kJ/mol) |
| --- | --- | --- |
| 1 | S5-C6-O7-C8 90°; C6-O7-C8-F9 -177°; C6-C12-S13-O14 77°; C12-S13-N16-C17 59°; S13-N16-C17-N18 -172° | 0.00 |
| 2 | S5-C6-O7-C8 153°; C6-O7-C8-F9 -174°; C6-C12-S13-O14 -60°; C12-S13-N16-C17 60°; S13-N16-C17-N18 -174° | 6.09 |
| 3 | S5-C6-O7-C8 142°; C6-O7-C8-F9 179°; C6-C12-S13-O14 178°; C12-S13-N16-C17 -85°; S13-N16-C17-N18 42° | 8.77 |
| 4 | S5-C6-O7-C8 141°; C6-O7-C8-F9 -61°; C6-C12-S13-O14 176°; C12-S13-N16-C17 -77°; S13-N16-C17-N18 -157° | 9.03 |
| 5 | S5-C6-O7-C8 141°; C6-O7-C8-F9 -63°; C6-C12-S13-O14 178°; C12-S13-N16-C17 97°; S13-N16-C17-N18 151° | 11.58 |

**C#C[C@@H]1CS[C@H](S)[C@@H](S(C)(=O)=O)C1**

| conformer | shape | ΔE (kJ/mol) |
| --- | --- | --- |
| 1 | S5-C6-S7-H19 -49°; C6-C8-S9-C10 -89°; C2 on C3 axial; S7 on C6 equatorial; S9 on C8 equatorial | 0.00 |
| 2 | S5-C6-S7-H19 52°; C6-C8-S9-C10 -150°; C2 on C3 equatorial; S7 on C6 axial; S9 on C8 axial | 3.17 |
| 3 | S5-C6-S7-H19 54°; C6-C8-S9-C10 79°; C2 on C3 equatorial; S7 on C6 axial; S9 on C8 axial | 3.41 |
| 4 | S5-C6-S7-H19 -175°; C6-C8-S9-C10 -46°; C2 on C3 equatorial; S7 on C6 axial; S9 on C8 axial | 11.33 |
| 5 | S5-C6-S7-H19 179°; C6-C8-S9-C10 -176°; C2 on C3 axial; S7 on C6 equatorial; S9 on C8 equatorial | 13.10 |

**C#C[C@@H]1CS[C@@H]([N+](=O)[O-])SC[C@@H]1[Si](C)(C)C**

| conformer | shape | ΔE (kJ/mol) |
| --- | --- | --- |
| 1 | S5-C6-N7-O8 111°; C11-C12-Si13-C14 -42° | 0.00 |
| 2 | S5-C6-N7-O8 -91°; C11-C12-Si13-C14 71° | 2.18 |
| 3 | S5-C6-N7-O8 -107°; C11-C12-Si13-C14 -165° | 5.44 |
| 4 | S5-C6-N7-O8 -121°; C11-C12-Si13-C14 49° | 14.94 |
| 5 | S5-C6-N7-O8 -80°; C11-C12-Si13-C14 77° | 18.00 |

**C#C[C@@H]1CS[C@@H]([N+](=O)[O-])SC[C@H]1[Si](C)(C)C**

| conformer | shape | ΔE (kJ/mol) |
| --- | --- | --- |
| 1 | S5-C6-N7-O8 83°; C11-C12-Si13-C14 -65° | 0.00 |
| 2 | S5-C6-N7-O8 56°; C11-C12-Si13-C14 -62° | 7.59 |
| 3 | S5-C6-N7-O8 92°; C11-C12-Si13-C14 -147° | 19.25 |

**C#C[C@@H]1CS[C@H]([N+](=O)[O-])SC[C@@H]1[Si](C)(C)C**

| conformer | shape | ΔE (kJ/mol) |
| --- | --- | --- |
| 1 | S5-C6-N7-O8 95°; C11-C12-Si13-C14 71° | 0.00 |
| 2 | S5-C6-N7-O8 117°; C11-C12-Si13-C14 75° | 8.33 |
| 3 | S5-C6-N7-O8 84°; C11-C12-Si13-C14 -43° | 12.42 |

**C#C[C@@H]1CSC[C@@](COC)([C@@H](C#C)CO)[C@@H]1S**

| conformer | shape | ΔE (kJ/mol) |
| --- | --- | --- |
| 1 | C6-C7-C8-O9 -180°; C7-C8-O9-C10 176°; C6-C7-C11-C12 158°; C7-C11-C14-O15 168°; C11-C14-O15-H33 -60°; C2 on C3 equatorial; C8 on C7 equatorial; C11 on C7 axial; S17 on C16 axial | 0.00 |
| 2 | C6-C7-C8-O9 -34°; C7-C8-O9-C10 -178°; C6-C7-C11-C12 -179°; C7-C11-C14-O15 -77°; C11-C14-O15-H33 -59°; C2 on C3 equatorial; C8 on C7 equatorial; C11 on C7 axial; S17 on C16 axial | 1.55 |
| 3 | C6-C7-C8-O9 65°; C7-C8-O9-C10 -170°; C6-C7-C11-C12 70°; C7-C11-C14-O15 86°; C11-C14-O15-H33 -26°; hydrogen bond O15-H···O9 1.86 Å | 3.41 |
| 4 | C6-C7-C8-O9 56°; C7-C8-O9-C10 -175°; C6-C7-C11-C12 -176°; C7-C11-C14-O15 -80°; C11-C14-O15-H33 56°; hydrogen bond O15-H···O9 1.79 Å | 6.54 |
| 5 | C6-C7-C8-O9 61°; C7-C8-O9-C10 -178°; C6-C7-C11-C12 -175°; C7-C11-C14-O15 166°; C11-C14-O15-H33 65° | 7.33 |